# Torsional energies of N#CCCS (computed, gas phase, the rest relaxed at each angle, atoms numbered as in the SMILES, hydrogens last, ±0.4 kJ/mol)

| C2-C3-C4-S5 angle (degrees) | energy (kJ/mol) |
| --- | --- |
| -165 | 3.5 |
| -150 | 8.2 |
| -135 | 14.0 |
| -120 | 15.9 |
| -105 | 12.3 |
| -90 | 6.2 |
| -75 | 1.0 |
| -60 | 0.0 |
| -45 | 4.4 |
| -30 | 12.3 |
| -15 | 20.1 |
| 0 | 23.7 |
| 15 | 20.1 |
| 30 | 12.3 |
| 45 | 4.4 |
| 60 | 0.0 |
| 75 | 1.0 |
| 90 | 6.2 |
| 105 | 12.3 |
| 120 | 15.9 |
| 135 | 14.0 |
| 150 | 8.2 |
| 165 | 3.5 |
| 180 | 2.0 |